Computed electron affinities of radicals (isolated molecules, 298.15 K, ±2 kJ/mol):

{"radical": "[O]Cc1ccc([N+](=O)[O-])o1", "anion": "O=[N+]([O-])c1ccc(C[O-])o1", "electron_affinity_kj_per_mol": 268}